# Electron affinities of radicals, computed (isolated molecules, 298.15 K, from a machine-learned potential, ±0.6 kcal/mol)

{"radical": "COc1ccc([C]2C(=O)NC(=O)C2P(C)C)cc1", "anion": "COc1ccc([C-]2C(=O)NC(=O)C2P(C)C)cc1", "electron_affinity_kcal_per_mol": 51.3}
{"radical": "COc1ccc(C2C(=O)[N]C(=O)C2P(C)C)cc1", "anion": "COc1ccc(C2C(=O)[N-]C(=O)C2P(C)C)cc1", "electron_affinity_kcal_per_mol": 93.2}
{"radical": "COc1ccc(C2[C](P(C)C)C(=O)NC2=O)cc1", "anion": "COc1ccc(C2C(=O)NC(=O)[C-]2P(C)C)cc1", "electron_affinity_kcal_per_mol": 55.9}
{"radical": "[CH2]C(=O)CSCC=O", "anion": "[CH2-]C(=O)CSCC=O", "electron_affinity_kcal_per_mol": 56.9}
{"radical": "CC(=O)[CH]SCC=O", "anion": "CC(=O)[CH-]SCC=O", "electron_affinity_kcal_per_mol": 52.0}
{"radical": "CC(=O)CS[CH]C=O", "anion": "CC(=O)CS[CH-]C=O", "electron_affinity_kcal_per_mol": 52.9}
{"radical": "Cc1ccc(C([CH]S(C)=O)N=O)cc1", "anion": "Cc1ccc(C([CH-]S(C)=O)N=O)cc1", "electron_affinity_kcal_per_mol": 51.7}
{"radical": "[CH2]S(=O)CC(N=O)c1ccc(C)cc1", "anion": "[CH2-]S(=O)CC(N=O)c1ccc(C)cc1", "electron_affinity_kcal_per_mol": 48.6}
{"radical": "[CH2]C(=O)c1ccnc(F)c1", "anion": "[CH2-]C(=O)c1ccnc(F)c1", "electron_affinity_kcal_per_mol": 58.9}
{"radical": "[CH2]S(=O)(=O)N1CC(C(N)=O)CC1=O", "anion": "[CH2-]S(=O)(=O)N1CC(C(N)=O)CC1=O", "electron_affinity_kcal_per_mol": 70.4}
{"radical": "CS(=O)(=O)N1C[C](C(N)=O)CC1=O", "anion": "CS(=O)(=O)N1C[C-](C(N)=O)CC1=O", "electron_affinity_kcal_per_mol": 49.5}
{"radical": "CS(=O)(=O)N1CC(C([NH])=O)CC1=O", "anion": "CS(=O)(=O)N1CC(C([NH-])=O)CC1=O", "electron_affinity_kcal_per_mol": 86.8}
{"radical": "CS(=O)(=O)N1CC(C(N)=O)[CH]C1=O", "anion": "CS(=O)(=O)N1CC(C(N)=O)[CH-]C1=O", "electron_affinity_kcal_per_mol": 63.4}
{"radical": "[O]Cc1c[nH]c(F)n1", "anion": "[O-]Cc1c[nH]c(F)n1", "electron_affinity_kcal_per_mol": 47.2}
{"radical": "OCC1=C[N]C(F)=N1", "anion": "OCc1c[n-]c(F)n1", "electron_affinity_kcal_per_mol": 67.7}